Conformers (calculated, gas phase, atoms numbered as in the SMILES, hydrogens last, machine-learned potential, ±0.4 kJ/mol):

C=CC[C@H]1CCC=C[C@@H]1O:

conformer: shape, energy above the lowest (kJ/mol)
- 1: C1-C2-C3-C4 -118°; C2-C3-C4-C5 69°; C8-C9-O10-H24 -54°, 0.0
- 2: C1-C2-C3-C4 -111°; C2-C3-C4-C5 -57°; C8-C9-O10-H24 -55°, 2.6
- 3: C1-C2-C3-C4 -122°; C2-C3-C4-C5 60°; C8-C9-O10-H24 -42°, 2.7
- 4: C1-C2-C3-C4 -119°; C2-C3-C4-C5 68°; C8-C9-O10-H24 61°, 3.5
- 5: C1-C2-C3-C4 8°; C2-C3-C4-C5 73°; C8-C9-O10-H24 -56°, 4.1

Nc1ccc([C@H]2CC[C@H](C=O)C2)cc1:

- 1: H15-N1-C2-C3 28°; C4-C5-C6-C7 -58°; C8-C9-C10-O11 -2°, 0.0
- 2: H15-N1-C2-C3 -156°; C4-C5-C6-C7 -58°; C8-C9-C10-O11 -3°, 0.0
- 3: H15-N1-C2-C3 28°; C4-C5-C6-C7 -50°; C8-C9-C10-O11 -114°, 3.7
- 4: H15-N1-C2-C3 27°; C4-C5-C6-C7 -148°; C8-C9-C10-O11 -121°, 5.0

C=C/C=N/B(O)O:

- 1: C1-C2-C3-N4 180°; C3-N4-B5-O6 -38°; N4-B5-O6-H12 -177°; N4-B5-O7-H13 1°, 0.0
- 2: C1-C2-C3-N4 -5°; C3-N4-B5-O6 35°; N4-B5-O6-H12 178°; N4-B5-O7-H13 -1°, 10.2
- 3: C1-C2-C3-N4 -180°; C3-N4-B5-O6 90°; N4-B5-O6-H12 174°; N4-B5-O7-H13 -175°, 17.2
- 4: C1-C2-C3-N4 0°; C3-N4-B5-O6 -91°; N4-B5-O6-H12 -174°; N4-B5-O7-H13 174°, 27.3

C=C/C=N\B(O)O:

- 1: C1-C2-C3-N4 -179°; C3-N4-B5-O6 -75°; N4-B5-O6-H12 -172°; N4-B5-O7-H13 0°, 0.0
- 2: C1-C2-C3-N4 180°; C3-N4-B5-O6 -92°; N4-B5-O6-H12 2°; N4-B5-O7-H13 -2°, 4.1

C[C@H](Cc1ccncc1)OC(=O)C[S@](C)=O:

- 1: C1-C2-C3-C4 -49°; C2-C3-C4-C5 -83°; C1-C2-O10-C11 -150°; C2-O10-C11-O12 0°; O10-C11-C13-S14 107°, 0.0
- 2: C1-C2-C3-C4 178°; C2-C3-C4-C5 -70°; C1-C2-O10-C11 -109°; C2-O10-C11-O12 0°; O10-C11-C13-S14 80°, 0.7
- 3: C1-C2-C3-C4 73°; C2-C3-C4-C5 74°; C1-C2-O10-C11 -157°; C2-O10-C11-O12 7°; O10-C11-C13-S14 99°, 2.9
- 4: C1-C2-C3-C4 66°; C2-C3-C4-C5 -103°; C1-C2-O10-C11 -89°; C2-O10-C11-O12 7°; O10-C11-C13-S14 95°, 6.6
- 5: C1-C2-C3-C4 71°; C2-C3-C4-C5 -105°; C1-C2-O10-C11 -157°; C2-O10-C11-O12 0°; O10-C11-C13-S14 -103°, 7.7

C[C@H](Cc1ccncc1)OC(=O)C[S@@](C)=O:

- 1: C1-C2-C3-C4 -178°; C2-C3-C4-C5 -66°; C1-C2-O10-C11 -126°; C2-O10-C11-O12 3°; O10-C11-C13-S14 80°, 0.0
- 2: C1-C2-C3-C4 -180°; C2-C3-C4-C5 -75°; C1-C2-O10-C11 -83°; C2-O10-C11-O12 -3°; O10-C11-C13-S14 -98°, 4.3
- 3: C1-C2-C3-C4 -56°; C2-C3-C4-C5 92°; C1-C2-O10-C11 -153°; C2-O10-C11-O12 2°; O10-C11-C13-S14 125°, 4.5
- 4: C1-C2-C3-C4 71°; C2-C3-C4-C5 74°; C1-C2-O10-C11 -153°; C2-O10-C11-O12 -5°; O10-C11-C13-S14 -96°, 5.1